Geometry and vibrations of C[P@](CF)c1nnc(/C(=C/c2ccsc2)C(F)(F)F)s1, C11H9F4N2PS2 (computed, isolated molecules, Å, at the energy minimum):

29
C[P@](CF)c1nnc(/C(=C/c2ccsc2)C(F)(F)F)s1
H -0.6539 -0.6093 -4.1953
H 3.8417 -0.8009 4.5102
H 3.9936 0.0897 3.0004
N -0.6720 1.1263 1.0965
H -0.2289 -0.4905 4.8511
H 3.0580 -1.4266 3.0466
H -2.5380 -0.7632 -5.9817
C -0.1763 0.5329 -1.2045
C 1.0065 0.5863 2.4522
F 0.7583 -2.0149 3.9728
N -0.1957 1.0913 2.3685
F 0.6038 1.2725 -3.2994
C -2.6402 -0.4019 -4.9728
H -4.1534 0.8391 -2.0689
C 0.1819 0.6662 0.2170
S -4.1649 0.1227 -4.3941
H -2.1442 0.4776 -0.6589
C -3.5230 0.4614 -2.8572
F 1.2070 -0.6999 -2.6763
P 1.8489 0.4648 4.0638
C -1.6711 -0.3048 -4.0216
C 0.9208 0.5366 -2.2330
C -2.1705 0.2075 -2.7808
S 1.6628 0.1308 0.9265
C 0.7873 -0.8716 4.7600
C 3.3190 -0.5241 3.5954
F 2.0606 1.0390 -1.7457
C -1.4839 0.4120 -1.5154
H 1.1658 -1.1491 5.7446

Vibrational wavenumbers, cm⁻¹: 9, 16, 22, 43, 62, 65, 77, 110, 122, 148, 182, 186, 201, 209, 224, 259, 274, 311, 324, 338, 364, 418, 454, 468, 506, 532, 572, 609, 615, 626, 647, 670, 680, 687, 694, 702, 730, 773, 795, 803, 834, 850, 903, 909, 913, 924, 938, 954, 975, 1043, 1087, 1117, 1119, 1160, 1177, 1198, 1230, 1268, 1286, 1298, 1326, 1345, 1383, 1415, 1442, 1447, 1467, 1475, 1476, 1481, 1553, 1664, 3042, 3055, 3124, 3130, 3141, 3170, 3242, 3249, 3267
Zero-point energy: 118.1 kcal/mol
Entropy at 298.15 K (vibrations below 60 cm^-1 counted as 60): 615.5 J/(mol K)
Rotational constants (GHz): 0.579, 0.116, 0.104